Geometry and vibrations (calculated, isolated molecules, Å, at the energy minimum)

**COCCC(=O)/C=C/c1ccc([N+](=O)[O-])cc1, C12H13NO4**

Harmonic vibrations (cm^-1): 14, 26, 45, 54, 69, 83, 100, 119, 156, 180, 214, 237, 247, 299, 318, 349, 416, 431, 459, 489, 499, 530, 566, 640, 677, 682, 715, 765, 802, 833, 846, 853, 869, 883, 899, 983, 997, 1002, 1012, 1033, 1037, 1089, 1122, 1134, 1168, 1180, 1193, 1201, 1230, 1243, 1274, 1282, 1291, 1323, 1346, 1360, 1378, 1384, 1415, 1443, 1482, 1484, 1500, 1513, 1531, 1535, 1583, 1645, 1649, 1681, 1720, 2992, 3002, 3034, 3060, 3075, 3130, 3143, 3177, 3183, 3190, 3206, 3236, 3236
Zero-point energy: 619 kJ/mol
Entropy at 298.15 K (vibrations below 60 cm^-1 counted as 60): 551.6 J/(mol K)
Rotational constants (GHz): 1.092, 0.170, 0.154

30
C12H13NO4
C -0.7024 -2.6781 3.0124
O -0.9280 -2.2929 1.6743
C -2.1059 -2.8761 1.1598
C -2.3347 -2.3320 -0.2370
C -2.7108 -0.8631 -0.1916
O -3.8464 -0.5446 0.1130
C -1.7212 0.1875 -0.4993
C -0.3981 -0.0238 -0.5639
C 0.6254 0.9951 -0.8046
C 1.9700 0.6165 -0.7344
C 2.9881 1.5333 -0.9532
C 2.6409 2.8404 -1.2491
N 3.7069 3.8208 -1.4854
O 3.3733 4.9680 -1.7431
O 4.8624 3.4295 -1.4102
C 1.3183 3.2555 -1.3311
C 0.3160 2.3278 -1.1072
H -1.5173 -2.3412 3.6587
H -0.6107 -3.7648 3.0987
H 0.2255 -2.2135 3.3322
H -2.0024 -3.9664 1.1299
H -2.9629 -2.6305 1.7966
H -1.4557 -2.5176 -0.8512
H -3.1837 -2.8526 -0.6780
H -2.1530 1.1745 -0.6063
H -0.0220 -1.0238 -0.3870
H 2.2177 -0.4102 -0.5013
H 4.0283 1.2549 -0.8979
H 1.0971 4.2838 -1.5685
H -0.7145 2.6439 -1.1753

**COCCC(=O)/C=C\c1ccc([N+](=O)[O-])cc1, C12H13NO4**

Harmonic vibrations (cm^-1): 19, 30, 36, 54, 70, 79, 113, 130, 166, 201, 225, 255, 272, 299, 317, 352, 406, 418, 454, 486, 529, 546, 613, 628, 655, 680, 714, 747, 779, 791, 854, 857, 870, 881, 914, 985, 996, 1009, 1013, 1035, 1037, 1066, 1127, 1132, 1142, 1166, 1186, 1189, 1202, 1210, 1247, 1259, 1279, 1334, 1348, 1378, 1386, 1420, 1431, 1451, 1464, 1480, 1500, 1511, 1527, 1537, 1581, 1643, 1651, 1677, 1753, 3000, 3006, 3047, 3055, 3062, 3110, 3140, 3147, 3167, 3187, 3195, 3233, 3236
Zero-point energy: 618 kJ/mol
Entropy at 298.15 K (vibrations below 60 cm^-1 counted as 60): 545.7 J/(mol K)
Rotational constants (GHz): 0.793, 0.256, 0.206

30
C12H13NO4
C -0.4099 3.3956 -0.3806
O -0.6959 2.2688 -1.1799
C 0.0679 2.2644 -2.3700
C -0.2113 0.9556 -3.0725
C 0.2984 -0.2028 -2.2300
O 1.3974 -0.1643 -1.7200
C -0.6006 -1.3801 -2.0945
C -0.8201 -2.0792 -0.9723
C -0.3206 -1.7903 0.3815
C -0.0223 -2.8622 1.2275
C 0.4353 -2.6478 2.5192
C 0.5668 -1.3411 2.9596
N 1.0333 -1.0996 4.3296
O 1.1340 0.0615 4.6983
O 1.2919 -2.0742 5.0210
C 0.2547 -0.2540 2.1564
C -0.1916 -0.4842 0.8650
H 0.6411 3.4048 -0.0786
H -0.6318 4.3234 -0.9152
H -1.0393 3.3347 0.5027
H 1.1335 2.3380 -2.1338
H -0.2128 3.1139 -3.0012
H -1.2788 0.8535 -3.2651
H 0.3129 0.9327 -4.0305
H -1.1209 -1.6774 -2.9978
H -1.4580 -2.9528 -1.0488
H -0.1402 -3.8747 0.8655
H 0.6808 -3.4636 3.1801
H 0.3571 0.7455 2.5484
H -0.4514 0.3560 0.2360